# Calculated conformers of C[Si](C)(C)[C@@]12CCC[C@@H]1NC[C@H](CO)C2 (gas phase, atoms numbered as in the SMILES, hydrogens last, ±0.4 kJ/mol)

| conformer | shape | relative energy (kJ/mol) |
| --- | --- | --- |
| 1 | C1-Si2-C5-C6 -64°; C11-C12-C13-O14 180°; C12-C13-O14-H38 67° | 0.00 |
| 2 | C1-Si2-C5-C6 177°; C11-C12-C13-O14 -57°; C12-C13-O14-H38 176° | 1.90 |
| 3 | C1-Si2-C5-C6 -64°; C11-C12-C13-O14 173°; C12-C13-O14-H38 -178° | 4.29 |
| 4 | C1-Si2-C5-C6 178°; C11-C12-C13-O14 176°; C12-C13-O14-H38 -67° | 5.33 |
| 5 | C1-Si2-C5-C6 167°; C11-C12-C13-O14 57°; C12-C13-O14-H38 -178° | 8.71 |